Computed electron affinities of radicals (gas phase, 298.15 K, machine-learned potential, ±0.03 eV)

| radical | anion | electron affinity (eV) |
| --- | --- | --- |
| [NH]Cc1ccc(NO)o1 | [NH-]Cc1ccc(NO)o1 | 1.052 |
| NCc1ccc(N[O])o1 | NCc1ccc(N[O-])o1 | 1.076 |
| [NH]Cc1cncc(NC2CCCCC2)n1 | [NH-]Cc1cncc(NC2CCCCC2)n1 | 1.129 |
| NCc1ccc([N]O)o1 | NCc1ccc([N-]O)o1 | 1.226 |
| [NH]Cc1ccccc1OCc1ccccn1 | [NH-]Cc1ccccc1OCc1ccccn1 | 1.312 |
| [NH]Cc1cccc(Cl)c1C(F)(F)F | [NH-]Cc1cccc(Cl)c1C(F)(F)F | 1.407 |
| [NH]Cc1ccc(Sc2cncc(S)c2)cc1Br | [NH-]Cc1ccc(Sc2cncc(S)c2)cc1Br | 1.522 |
| [NH]Cc1cccc(C(=O)Nc2nc3ccccc3o2)c1 | [NH-]Cc1cccc(C(=O)Nc2nc3ccccc3o2)c1 | 1.552 |
| [NH]Cc1cnn[nH]1 | [NH-]Cc1cnn[nH]1 | 1.708 |
| [NH]Cc1cnncn1 | [NH-]Cc1cnncn1 | 1.749 |
| [NH]Cc1cnccc1Cc1ccnc2c1CC(C(F)F)O2 | [NH-]Cc1cnccc1Cc1ccnc2c1CC(C(F)F)O2 | 1.827 |
| NCc1cnc([O])[nH]1 | NCc1cnc([O-])[nH]1 | 2.011 |
| NCC1=CN=C(O)[N]1 | NCc1cnc(O)[n-]1 | 2.384 |
| NCc1cncc([N]C2CCCCC2)n1 | NCc1cncc([N-]C2CCCCC2)n1 | 2.443 |
| NCc1ccc(Sc2cncc([S])c2)cc1Br | NCc1ccc(Sc2cncc([S-])c2)cc1Br | 3.013 |
| NCc1ccccc1C(=O)NC1=N[N]N=C1 | NCc1ccccc1C(=O)Nc1cn[n-]n1 | 3.172 |
| NCc1ccccc1C(=O)[N]c1cn[nH]n1 | NCc1ccccc1C(=O)[N-]c1cn[nH]n1 | 3.275 |
| NCc1cccc(C(=O)[N]c2nc3ccccc3o2)c1 | NCc1cccc(C(=O)[N-]c2nc3ccccc3o2)c1 | 3.289 |
| NCC1=CN=N[N]1 | NCc1cnn[n-]1 | 3.436 |